## Conformers, computed (isolated molecules, atoms numbered as in the SMILES, hydrogens last, ±0.4 kJ/mol)

### CS[C@@H]1COC[C@H](Br)[C@H]1O

{"conformer": "1", "shape": "C1-S2-C3-C4 -152°; C7-C9-O10-H21 -59°; S2 on C3 equatorial; Br8 on C7 equatorial; O10 on C9 equatorial", "relative_energy_kj_per_mol": 0.00}
{"conformer": "2", "shape": "C1-S2-C3-C4 -88°; C7-C9-O10-H21 171°; S2 on C3 equatorial; Br8 on C7 equatorial; O10 on C9 equatorial", "relative_energy_kj_per_mol": 2.77}
{"conformer": "3", "shape": "C1-S2-C3-C4 60°; C7-C9-O10-H21 166°; S2 on C3 equatorial; Br8 on C7 equatorial; O10 on C9 equatorial", "relative_energy_kj_per_mol": 2.82}
{"conformer": "4", "shape": "C1-S2-C3-C4 69°; C7-C9-O10-H21 158°", "relative_energy_kj_per_mol": 29.24}

### CS[C@@H]1COCC[C@@H](S[C@@H]([C@@H](C)Oc2ncc[nH]2)[Si](C)(C)C)S1

{"conformer": "1", "shape": "C1-S2-C3-C4 -39°; C7-C8-S9-C10 -171°; C8-S9-C10-C11 93°; S9-C10-C11-C12 -53°; C10-C11-O13-C14 152°", "relative_energy_kj_per_mol": 0.00}
{"conformer": "2", "shape": "C1-S2-C3-C4 173°; C7-C8-S9-C10 -179°; C8-S9-C10-C11 74°; S9-C10-C11-C12 174°; C10-C11-O13-C14 154°", "relative_energy_kj_per_mol": 4.66}
{"conformer": "3", "shape": "C1-S2-C3-C4 38°; C7-C8-S9-C10 -136°; C8-S9-C10-C11 -70°; S9-C10-C11-C12 -44°; C10-C11-O13-C14 155°", "relative_energy_kj_per_mol": 5.95}
{"conformer": "4", "shape": "C1-S2-C3-C4 -49°; C7-C8-S9-C10 -155°; C8-S9-C10-C11 86°; S9-C10-C11-C12 78°; C10-C11-O13-C14 75°", "relative_energy_kj_per_mol": 6.23}
{"conformer": "5", "shape": "C1-S2-C3-C4 -173°; C7-C8-S9-C10 41°; C8-S9-C10-C11 67°; S9-C10-C11-C12 69°; C10-C11-O13-C14 156°", "relative_energy_kj_per_mol": 12.00}

### CS[C@@H]1COCCC[C@@H]1/N=C/c1cccnn1

{"conformer": "1", "shape": "C1-S2-C3-C4 -83°; C8-C9-N10-C11 119°; N10-C11-C12-C13 -3°", "relative_energy_kj_per_mol": 0.00}
{"conformer": "2", "shape": "C1-S2-C3-C4 -155°; C8-C9-N10-C11 123°; N10-C11-C12-C13 -5°", "relative_energy_kj_per_mol": 0.76}
{"conformer": "3", "shape": "C1-S2-C3-C4 -77°; C8-C9-N10-C11 113°; N10-C11-C12-C13 -5°", "relative_energy_kj_per_mol": 0.86}
{"conformer": "4", "shape": "C1-S2-C3-C4 -175°; C8-C9-N10-C11 109°; N10-C11-C12-C13 -2°", "relative_energy_kj_per_mol": 1.44}

### CS[C@@H]1COCCC[C@H]1/N=C/c1cccnn1

{"conformer": "1", "shape": "C1-S2-C3-C4 -134°; C8-C9-N10-C11 -121°; N10-C11-C12-C13 1°", "relative_energy_kj_per_mol": 0.00}
{"conformer": "2", "shape": "C1-S2-C3-C4 55°; C8-C9-N10-C11 -130°; N10-C11-C12-C13 1°", "relative_energy_kj_per_mol": 0.25}
{"conformer": "3", "shape": "C1-S2-C3-C4 -141°; C8-C9-N10-C11 -124°; N10-C11-C12-C13 0°", "relative_energy_kj_per_mol": 2.97}
{"conformer": "4", "shape": "C1-S2-C3-C4 57°; C8-C9-N10-C11 -131°; N10-C11-C12-C13 2°", "relative_energy_kj_per_mol": 4.68}
{"conformer": "5", "shape": "C1-S2-C3-C4 -78°; C8-C9-N10-C11 -129°; N10-C11-C12-C13 2°", "relative_energy_kj_per_mol": 5.43}

### CS[C@@H]1COCCC[C@H]1/N=C\c1cccnn1

{"conformer": "1", "shape": "C1-S2-C3-C4 60°; C8-C9-N10-C11 -134°; N10-C11-C12-C13 -145°", "relative_energy_kj_per_mol": 0.00}
{"conformer": "2", "shape": "C1-S2-C3-C4 -78°; C8-C9-N10-C11 -120°; N10-C11-C12-C13 -132°", "relative_energy_kj_per_mol": 1.13}
{"conformer": "3", "shape": "C1-S2-C3-C4 -153°; C8-C9-N10-C11 -136°; N10-C11-C12-C13 150°", "relative_energy_kj_per_mol": 1.63}
{"conformer": "4", "shape": "C1-S2-C3-C4 -147°; C8-C9-N10-C11 -102°; N10-C11-C12-C13 -142°", "relative_energy_kj_per_mol": 2.73}

### CS[C@@H]1CON(C[C@@]2(/C=N/O)CCCCCO2)C1

{"conformer": "1", "shape": "C1-S2-C3-C4 -180°; O5-N6-C7-C8 80°; N6-C7-C8-C9 -63°; C7-C8-C9-N10 136°; C9-N10-O11-H28 179°", "relative_energy_kj_per_mol": 0.00}
{"conformer": "2", "shape": "C1-S2-C3-C4 179°; O5-N6-C7-C8 90°; N6-C7-C8-C9 176°; C7-C8-C9-N10 94°; C9-N10-O11-H28 -179°", "relative_energy_kj_per_mol": 7.63}
{"conformer": "3", "shape": "C1-S2-C3-C4 -74°; O5-N6-C7-C8 83°; N6-C7-C8-C9 -67°; C7-C8-C9-N10 118°; C9-N10-O11-H28 180°", "relative_energy_kj_per_mol": 7.82}
{"conformer": "4", "shape": "C1-S2-C3-C4 56°; O5-N6-C7-C8 152°; N6-C7-C8-C9 168°; C7-C8-C9-N10 92°; C9-N10-O11-H28 -179°", "relative_energy_kj_per_mol": 8.87}
{"conformer": "5", "shape": "C1-S2-C3-C4 179°; O5-N6-C7-C8 78°; N6-C7-C8-C9 -69°; C7-C8-C9-N10 136°; C9-N10-O11-H28 179°", "relative_energy_kj_per_mol": 13.05}